Electron affinities of radicals, computed (isolated molecules, 298.15 K, ±2 kJ/mol)

| radical | anion | electron affinity (kJ/mol) |
| --- | --- | --- |
| [C]#Cc1coc(C#C)n1 | [C-]#Cc1coc(C#C)n1 | 326 |
| [C]#Cc1nc(C#C)co1 | [C-]#Cc1nc(C#C)co1 | 364 |
| [CH2]C(=O)c1ccccc1Br | [CH2-]C(=O)c1ccccc1Br | 208 |
| [NH]C(=O)CC(=O)O | [NH-]C(=O)CC(=O)O | 384 |
| NC(=O)[CH]C(=O)O | NC(=O)[CH-]C(=O)O | 282 |
| NC(=O)CC([O])=O | NC(=O)CC(=O)[O-] | 395 |
| [O]NC1CCCCCN1 | [O-]NC1CCCCCN1 | 79 |
| O[N]C1CCCCCN1 | O[N-]C1CCCCCN1 | 61 |
| ONC1CCCCC[N]1 | ONC1CCCCC[N-]1 | 133 |